Bonds broken and formed (calculated, gas phase, 298.15 K, bond dissociation enthalpies in kJ/mol, ±3 kJ/mol)

CC(=O)N(C(=O)N1CCCOC1)c1cc[nH]c1C(=O)O + Br → O=C(O)Br + CC(=O)N(C(=O)N1CCCOC1)c1cc[nH]c1
Broken: C-C in CC(=O)N(C(=O)N1CCCOC1)c1cc[nH]c1C(=O)O 490.5, Br-H in Br 364.7
Formed: C-Br in O=C(O)Br 287.7, C-H in CC(=O)N(C(=O)N1CCCOC1)c1cc[nH]c1 501.4
ΔH = 855.2 - 789.1 = 66.1 kJ/mol